# Conformers of CP(C)c1cc2c(nn1)COCC2 (computed, gas phase, atoms numbered as in the SMILES, hydrogens last, ±0.1 kcal/mol)

conformer: shape, relative energy (kcal/mol)
1: C1-P2-C4-C5 127°, 0.00
2: C1-P2-C4-C5 -172°, 0.38
3: C1-P2-C4-C5 140°, 0.57
4: C1-P2-C4-C5 49°, 2.82